**Computed electron affinities of radicals (gas phase, 298.15 K, machine-learned potential, ±2 kJ/mol)**

| radical | anion | electron affinity (kJ/mol) |
| --- | --- | --- |
| CN(C)C1C[N]CCO1 | CN(C)C1C[N-]CCO1 | 93 |
| CN1CCOC(C[O])C1 | CN1CCOC(C[O-])C1 | 194 |
| CN1CCOC([NH])C1 | CN1CCOC([NH-])C1 | 128 |
| CN1CCOC([O])C1 | CN1CCOC([O-])C1 | 222 |